**Reaction enthalpies from bond strengths (computed, gas phase, 298.15 K, bond dissociation enthalpies in kJ/mol, from a machine-learned potential, ±2 kJ/mol)**

CCOC(C)=N + hydrogen fluoride (F) → fluoromethane (CF) + COC(C)=N: ΔH 70 kJ/mol
  broken: C-C in CCOC(C)=N 376, F-H in hydrogen fluoride (F) 570
  formed: C-F in fluoromethane (CF) 461, C-H in COC(C)=N 415

CN(C)COC(=N)C[N+](=O)[O-] + ammonia (N) → CN(C)N + COC(=N)C[N+](=O)[O-]: ΔH 123 kJ/mol
  broken: N-C in CN(C)COC(=N)C[N+](=O)[O-] 353, N-H in ammonia (N) 449
  formed: N-N in CN(C)N 261, C-H in COC(=N)C[N+](=O)[O-] 418

COC(=N)CC(=O)O + chlorine (ClCl) → O=C(O)Cl + COC(=N)CCl: ΔH -74 kJ/mol
  broken: C-C in COC(=N)CC(=O)O 358, Cl-Cl in chlorine (ClCl) 242
  formed: C-Cl in O=C(O)Cl 352, C-Cl in COC(=N)CCl 322